## Bond dissociation enthalpies, computed (gas phase, 298.15 K, from a machine-learned potential, ±2 kJ/mol)

### CS(=O)(=O)CNC(=O)C(CS(C)(=O)=O)C1CC1

{"bond": "C-S", "radicals_formed": "C[S](=O)=O + [CH2]NC(=O)C(CS(C)(=O)=O)C1CC1", "bond_dissociation_enthalpy_kj_per_mol": 286.4}
{"bond": "C-S", "radicals_formed": "[CH3] + CS(=O)(=O)CC(C(=O)NC[S](=O)=O)C1CC1", "bond_dissociation_enthalpy_kj_per_mol": 298.0}
{"bond": "C-S", "radicals_formed": "CS(=O)(=O)CNC(=O)C(C[S](=O)=O)C1CC1 + [CH3]", "bond_dissociation_enthalpy_kj_per_mol": 314.0}
{"bond": "C-S", "radicals_formed": "[CH2]C(C(=O)NCS(C)(=O)=O)C1CC1 + C[S](=O)=O", "bond_dissociation_enthalpy_kj_per_mol": 315.5}
{"bond": "C-C", "radicals_formed": "CS(=O)(=O)CNC(=O)[CH]C1CC1 + [CH2]S(C)(=O)=O", "bond_dissociation_enthalpy_kj_per_mol": 361.8}
{"bond": "C-C", "radicals_formed": "CS(=O)(=O)CN[C]=O + CS(=O)(=O)C[CH]C1CC1", "bond_dissociation_enthalpy_kj_per_mol": 368.9}
{"bond": "C-H", "radicals_formed": "CS(=O)(=O)CNC(=O)[C](CS(C)(=O)=O)C1CC1 + [H]", "bond_dissociation_enthalpy_kj_per_mol": 384.1}
{"bond": "C-C", "radicals_formed": "CS(=O)(=O)C[CH]C(=O)NCS(C)(=O)=O + [CH]1CC1", "bond_dissociation_enthalpy_kj_per_mol": 399.8}
{"bond": "C-H", "radicals_formed": "CS(=O)(=O)[CH]NC(=O)C(CS(C)(=O)=O)C1CC1 + [H]", "bond_dissociation_enthalpy_kj_per_mol": 402.3}
{"bond": "C-H", "radicals_formed": "CS(=O)(=O)[CH]C(C(=O)NCS(C)(=O)=O)C1CC1 + [H]", "bond_dissociation_enthalpy_kj_per_mol": 415.8}
{"bond": "C-N", "radicals_formed": "CS(=O)(=O)C[NH] + CS(=O)(=O)CC([C]=O)C1CC1", "bond_dissociation_enthalpy_kj_per_mol": 432.2}
{"bond": "C-H", "radicals_formed": "[CH2]S(=O)(=O)CNC(=O)C(CS(C)(=O)=O)C1CC1 + [H]", "bond_dissociation_enthalpy_kj_per_mol": 436.4}
{"bond": "C-N", "radicals_formed": "[CH2]S(C)(=O)=O + CS(=O)(=O)CC(C([NH])=O)C1CC1", "bond_dissociation_enthalpy_kj_per_mol": 439.2}
{"bond": "C-H", "radicals_formed": "[CH2]S(=O)(=O)CC(C(=O)NCS(C)(=O)=O)C1CC1 + [H]", "bond_dissociation_enthalpy_kj_per_mol": 443.0}
{"bond": "C-H", "radicals_formed": "CS(=O)(=O)CNC(=O)C(CS(C)(=O)=O)[C]1CC1 + [H]", "bond_dissociation_enthalpy_kj_per_mol": 452.7}
{"bond": "C-H", "radicals_formed": "CS(=O)(=O)CNC(=O)C(CS(C)(=O)=O)C1[CH]C1 + [H]", "bond_dissociation_enthalpy_kj_per_mol": 456.1}
{"bond": "N-H", "radicals_formed": "CS(=O)(=O)C[N]C(=O)C(CS(C)(=O)=O)C1CC1 + [H]", "bond_dissociation_enthalpy_kj_per_mol": 467.7}

### CS(=O)(=O)CNC(=O)CCC#N

{"bond": "C-S", "radicals_formed": "C[S](=O)=O + [CH2]NC(=O)CCC#N", "bond_dissociation_enthalpy_kj_per_mol": 279.7}
{"bond": "C-S", "radicals_formed": "[CH3] + N#CCCC(=O)NC[S](=O)=O", "bond_dissociation_enthalpy_kj_per_mol": 307.7}
{"bond": "C-C", "radicals_formed": "[CH2]C(=O)NCS(C)(=O)=O + [CH2]C#N", "bond_dissociation_enthalpy_kj_per_mol": 335.2}
{"bond": "C-C", "radicals_formed": "CS(=O)(=O)CN[C]=O + [CH2]CC#N", "bond_dissociation_enthalpy_kj_per_mol": 382.0}
{"bond": "C-H", "radicals_formed": "CS(=O)(=O)[CH]NC(=O)CCC#N + [H]", "bond_dissociation_enthalpy_kj_per_mol": 394.8}
{"bond": "C-H", "radicals_formed": "CS(=O)(=O)CNC(=O)C[CH]C#N + [H]", "bond_dissociation_enthalpy_kj_per_mol": 396.9}
{"bond": "C-H", "radicals_formed": "CS(=O)(=O)CNC(=O)[CH]CC#N + [H]", "bond_dissociation_enthalpy_kj_per_mol": 406.3}
{"bond": "C-N", "radicals_formed": "CS(=O)(=O)C[NH] + N#CCC[C]=O", "bond_dissociation_enthalpy_kj_per_mol": 417.7}
{"bond": "C-N", "radicals_formed": "[CH2]S(C)(=O)=O + N#CCCC([NH])=O", "bond_dissociation_enthalpy_kj_per_mol": 422.5}
{"bond": "C-H", "radicals_formed": "[CH2]S(=O)(=O)CNC(=O)CCC#N + [H]", "bond_dissociation_enthalpy_kj_per_mol": 438.8}
{"bond": "N-H", "radicals_formed": "CS(=O)(=O)C[N]C(=O)CCC#N + [H]", "bond_dissociation_enthalpy_kj_per_mol": 464.7}
{"bond": "C-C", "radicals_formed": "[CH2]CC(=O)NCS(C)(=O)=O + [C]#N", "bond_dissociation_enthalpy_kj_per_mol": 508.2}

### CSC(C)C(=O)NCC1CC1

{"bond": "C-S", "radicals_formed": "C[S] + C[CH]C(=O)NCC1CC1", "bond_dissociation_enthalpy_kj_per_mol": 284.3}
{"bond": "C-S", "radicals_formed": "[CH3] + CC([S])C(=O)NCC1CC1", "bond_dissociation_enthalpy_kj_per_mol": 314.4}
{"bond": "C-C", "radicals_formed": "CS[CH]C(=O)NCC1CC1 + [CH3]", "bond_dissociation_enthalpy_kj_per_mol": 331.8}
{"bond": "C-C", "radicals_formed": "C[CH]SC + O=[C]NCC1CC1", "bond_dissociation_enthalpy_kj_per_mol": 342.1}
{"bond": "C-H", "radicals_formed": "CS[C](C)C(=O)NCC1CC1 + [H]", "bond_dissociation_enthalpy_kj_per_mol": 366.6}
{"bond": "C-H", "radicals_formed": "CSC(C)C(=O)N[CH]C1CC1 + [H]", "bond_dissociation_enthalpy_kj_per_mol": 384.6}
{"bond": "C-C", "radicals_formed": "[CH2]NC(=O)C(C)SC + [CH]1CC1", "bond_dissociation_enthalpy_kj_per_mol": 386.4}
{"bond": "C-N", "radicals_formed": "CSC(C)C([NH])=O + [CH2]C1CC1", "bond_dissociation_enthalpy_kj_per_mol": 394.7}
{"bond": "C-H", "radicals_formed": "[CH2]SC(C)C(=O)NCC1CC1 + [H]", "bond_dissociation_enthalpy_kj_per_mol": 397.5}
{"bond": "C-N", "radicals_formed": "CSC(C)[C]=O + [NH]CC1CC1", "bond_dissociation_enthalpy_kj_per_mol": 410.9}
{"bond": "C-H", "radicals_formed": "[CH2]C(SC)C(=O)NCC1CC1 + [H]", "bond_dissociation_enthalpy_kj_per_mol": 422.1}
{"bond": "C-H", "radicals_formed": "CSC(C)C(=O)NC[C]1CC1 + [H]", "bond_dissociation_enthalpy_kj_per_mol": 446.4}
{"bond": "N-H", "radicals_formed": "CSC(C)C(=O)[N]CC1CC1 + [H]", "bond_dissociation_enthalpy_kj_per_mol": 452.7}
{"bond": "C-H", "radicals_formed": "CSC(C)C(=O)NCC1[CH]C1 + [H]", "bond_dissociation_enthalpy_kj_per_mol": 456.1}

### CSC(CC(C)(C)C)C(=O)NCC(=O)O

{"bond": "C-S", "radicals_formed": "C[S] + CC(C)(C)C[CH]C(=O)NCC(=O)O", "bond_dissociation_enthalpy_kj_per_mol": 275.0}
{"bond": "C-S", "radicals_formed": "[CH3] + CC(C)(C)CC([S])C(=O)NCC(=O)O", "bond_dissociation_enthalpy_kj_per_mol": 315.7}
{"bond": "C-C", "radicals_formed": "CS[CH]C(=O)NCC(=O)O + [CH2]C(C)(C)C", "bond_dissociation_enthalpy_kj_per_mol": 323.8}
{"bond": "C-C", "radicals_formed": "CS[CH]CC(C)(C)C + O=[C]NCC(=O)O", "bond_dissociation_enthalpy_kj_per_mol": 336.8}
{"bond": "C-H", "radicals_formed": "CSC(CC(C)(C)C)C(=O)N[CH]C(=O)O + [H]", "bond_dissociation_enthalpy_kj_per_mol": 350.2}
{"bond": "C-C", "radicals_formed": "CSC(C[C](C)C)C(=O)NCC(=O)O + [CH3]", "bond_dissociation_enthalpy_kj_per_mol": 352.7}
{"bond": "C-C", "radicals_formed": "[CH2]C(SC)C(=O)NCC(=O)O + C[C](C)C", "bond_dissociation_enthalpy_kj_per_mol": 353.5}
{"bond": "C-C", "radicals_formed": "[CH2]NC(=O)C(CC(C)(C)C)SC + O=[C]O", "bond_dissociation_enthalpy_kj_per_mol": 356.8}
{"bond": "C-H", "radicals_formed": "CS[C](CC(C)(C)C)C(=O)NCC(=O)O + [H]", "bond_dissociation_enthalpy_kj_per_mol": 358.2}
{"bond": "C-N", "radicals_formed": "CSC(CC(C)(C)C)C([NH])=O + [CH2]C(=O)O", "bond_dissociation_enthalpy_kj_per_mol": 383.4}
{"bond": "C-H", "radicals_formed": "[CH2]SC(CC(C)(C)C)C(=O)NCC(=O)O + [H]", "bond_dissociation_enthalpy_kj_per_mol": 401.6}
{"bond": "C-N", "radicals_formed": "CSC([C]=O)CC(C)(C)C + [NH]CC(=O)O", "bond_dissociation_enthalpy_kj_per_mol": 408.8}
{"bond": "C-H", "radicals_formed": "CSC([CH]C(C)(C)C)C(=O)NCC(=O)O + [H]", "bond_dissociation_enthalpy_kj_per_mol": 409.7}
{"bond": "C-H", "radicals_formed": "[CH2]C(C)(C)CC(SC)C(=O)NCC(=O)O + [H]", "bond_dissociation_enthalpy_kj_per_mol": 426.1}
{"bond": "N-H", "radicals_formed": "CSC(CC(C)(C)C)C(=O)[N]CC(=O)O + [H]", "bond_dissociation_enthalpy_kj_per_mol": 457.7}
{"bond": "C-O", "radicals_formed": "CSC(CC(C)(C)C)C(=O)NC[C]=O + [OH]", "bond_dissociation_enthalpy_kj_per_mol": 458.9}
{"bond": "O-H", "radicals_formed": "CSC(CC(C)(C)C)C(=O)NCC([O])=O + [H]", "bond_dissociation_enthalpy_kj_per_mol": 463.4}

### CSC(CC(C)=O)C(=O)NCS(C)(=O)=O

{"bond": "C-S", "radicals_formed": "[CH2]NC(=O)C(CC(C)=O)SC + C[S](=O)=O", "bond_dissociation_enthalpy_kj_per_mol": 278.9}
{"bond": "C-S", "radicals_formed": "C[S] + CC(=O)C[CH]C(=O)NCS(C)(=O)=O", "bond_dissociation_enthalpy_kj_per_mol": 287.9}
{"bond": "C-S", "radicals_formed": "CSC(CC(C)=O)C(=O)NC[S](=O)=O + [CH3]", "bond_dissociation_enthalpy_kj_per_mol": 305.6}
{"bond": "C-C", "radicals_formed": "CS[CH]C(=O)NCS(C)(=O)=O + [CH2]C(C)=O", "bond_dissociation_enthalpy_kj_per_mol": 311.4}
{"bond": "C-S", "radicals_formed": "[CH3] + CC(=O)CC([S])C(=O)NCS(C)(=O)=O", "bond_dissociation_enthalpy_kj_per_mol": 315.5}
{"bond": "C-C", "radicals_formed": "CS[CH]CC(C)=O + CS(=O)(=O)CN[C]=O", "bond_dissociation_enthalpy_kj_per_mol": 358.1}
{"bond": "C-C", "radicals_formed": "[CH2]C(SC)C(=O)NCS(C)(=O)=O + C[C]=O", "bond_dissociation_enthalpy_kj_per_mol": 358.6}
{"bond": "C-C", "radicals_formed": "CSC(C[C]=O)C(=O)NCS(C)(=O)=O + [CH3]", "bond_dissociation_enthalpy_kj_per_mol": 363.3}
{"bond": "C-H", "radicals_formed": "CS[C](CC(C)=O)C(=O)NCS(C)(=O)=O + [H]", "bond_dissociation_enthalpy_kj_per_mol": 364.2}
{"bond": "C-H", "radicals_formed": "CSC([CH]C(C)=O)C(=O)NCS(C)(=O)=O + [H]", "bond_dissociation_enthalpy_kj_per_mol": 392.9}
{"bond": "C-H", "radicals_formed": "[CH2]SC(CC(C)=O)C(=O)NCS(C)(=O)=O + [H]", "bond_dissociation_enthalpy_kj_per_mol": 394.2}
{"bond": "C-H", "radicals_formed": "CSC(CC(C)=O)C(=O)N[CH]S(C)(=O)=O + [H]", "bond_dissociation_enthalpy_kj_per_mol": 395.6}
{"bond": "C-H", "radicals_formed": "[CH2]C(=O)CC(SC)C(=O)NCS(C)(=O)=O + [H]", "bond_dissociation_enthalpy_kj_per_mol": 404.6}
{"bond": "C-N", "radicals_formed": "CSC([C]=O)CC(C)=O + CS(=O)(=O)C[NH]", "bond_dissociation_enthalpy_kj_per_mol": 424.8}
{"bond": "C-N", "radicals_formed": "CSC(CC(C)=O)C([NH])=O + [CH2]S(C)(=O)=O", "bond_dissociation_enthalpy_kj_per_mol": 425.6}
{"bond": "C-H", "radicals_formed": "[CH2]S(=O)(=O)CNC(=O)C(CC(C)=O)SC + [H]", "bond_dissociation_enthalpy_kj_per_mol": 438.8}
{"bond": "N-H", "radicals_formed": "CSC(CC(C)=O)C(=O)[N]CS(C)(=O)=O + [H]", "bond_dissociation_enthalpy_kj_per_mol": 465.5}

### CSC(CC(C)C)C(=O)NCS(C)(=O)=O

{"bond": "C-S", "radicals_formed": "[CH2]NC(=O)C(CC(C)C)SC + C[S](=O)=O", "bond_dissociation_enthalpy_kj_per_mol": 271.7}
{"bond": "C-S", "radicals_formed": "C[S] + CC(C)C[CH]C(=O)NCS(C)(=O)=O", "bond_dissociation_enthalpy_kj_per_mol": 277.7}
{"bond": "C-S", "radicals_formed": "CSC(CC(C)C)C(=O)NC[S](=O)=O + [CH3]", "bond_dissociation_enthalpy_kj_per_mol": 300.2}
{"bond": "C-S", "radicals_formed": "[CH3] + CC(C)CC([S])C(=O)NCS(C)(=O)=O", "bond_dissociation_enthalpy_kj_per_mol": 311.0}
{"bond": "C-C", "radicals_formed": "CS[CH]C(=O)NCS(C)(=O)=O + [CH2]C(C)C", "bond_dissociation_enthalpy_kj_per_mol": 322.3}
{"bond": "C-C", "radicals_formed": "CS[CH]CC(C)C + CS(=O)(=O)CN[C]=O", "bond_dissociation_enthalpy_kj_per_mol": 347.5}
{"bond": "C-H", "radicals_formed": "CS[C](CC(C)C)C(=O)NCS(C)(=O)=O + [H]", "bond_dissociation_enthalpy_kj_per_mol": 356.9}
{"bond": "C-C", "radicals_formed": "C[CH]CC(SC)C(=O)NCS(C)(=O)=O + [CH3]", "bond_dissociation_enthalpy_kj_per_mol": 363.7}
{"bond": "C-C", "radicals_formed": "[CH2]C(SC)C(=O)NCS(C)(=O)=O + C[CH]C", "bond_dissociation_enthalpy_kj_per_mol": 363.9}
{"bond": "C-H", "radicals_formed": "CSC(CC(C)C)C(=O)N[CH]S(C)(=O)=O + [H]", "bond_dissociation_enthalpy_kj_per_mol": 397.3}
{"bond": "C-H", "radicals_formed": "[CH2]SC(CC(C)C)C(=O)NCS(C)(=O)=O + [H]", "bond_dissociation_enthalpy_kj_per_mol": 400.3}
{"bond": "C-H", "radicals_formed": "CSC(C[C](C)C)C(=O)NCS(C)(=O)=O + [H]", "bond_dissociation_enthalpy_kj_per_mol": 402.9}
{"bond": "C-H", "radicals_formed": "CSC([CH]C(C)C)C(=O)NCS(C)(=O)=O + [H]", "bond_dissociation_enthalpy_kj_per_mol": 406.0}
{"bond": "C-N", "radicals_formed": "CSC([C]=O)CC(C)C + CS(=O)(=O)C[NH]", "bond_dissociation_enthalpy_kj_per_mol": 413.7}
{"bond": "C-N", "radicals_formed": "CSC(CC(C)C)C([NH])=O + [CH2]S(C)(=O)=O", "bond_dissociation_enthalpy_kj_per_mol": 414.6}
{"bond": "C-H", "radicals_formed": "[CH2]C(C)CC(SC)C(=O)NCS(C)(=O)=O + [H]", "bond_dissociation_enthalpy_kj_per_mol": 426.3}
{"bond": "C-H", "radicals_formed": "[CH2]S(=O)(=O)CNC(=O)C(CC(C)C)SC + [H]", "bond_dissociation_enthalpy_kj_per_mol": 435.4}
{"bond": "N-H", "radicals_formed": "CSC(CC(C)C)C(=O)[N]CS(C)(=O)=O + [H]", "bond_dissociation_enthalpy_kj_per_mol": 459.0}

### CSC(CCO)C(=O)NCC(F)(F)F

{"bond": "C-S", "radicals_formed": "C[S] + O=C([CH]CCO)NCC(F)(F)F", "bond_dissociation_enthalpy_kj_per_mol": 296.3}
{"bond": "C-S", "radicals_formed": "[CH3] + O=C(NCC(F)(F)F)C([S])CCO", "bond_dissociation_enthalpy_kj_per_mol": 317.4}
{"bond": "C-C", "radicals_formed": "CS[CH]C(=O)NCC(F)(F)F + [CH2]CO", "bond_dissociation_enthalpy_kj_per_mol": 342.5}
{"bond": "C-C", "radicals_formed": "CS[CH]CCO + O=[C]NCC(F)(F)F", "bond_dissociation_enthalpy_kj_per_mol": 354.7}
{"bond": "C-H", "radicals_formed": "CS[C](CCO)C(=O)NCC(F)(F)F + [H]", "bond_dissociation_enthalpy_kj_per_mol": 369.6}
{"bond": "C-C", "radicals_formed": "[CH2]C(SC)C(=O)NCC(F)(F)F + [CH2]O", "bond_dissociation_enthalpy_kj_per_mol": 375.7}
{"bond": "C-C", "radicals_formed": "[CH2]NC(=O)C(CCO)SC + F[C](F)F", "bond_dissociation_enthalpy_kj_per_mol": 387.7}
{"bond": "C-H", "radicals_formed": "CSC(C[CH]O)C(=O)NCC(F)(F)F + [H]", "bond_dissociation_enthalpy_kj_per_mol": 397.7}
{"bond": "C-H", "radicals_formed": "CSC(CCO)C(=O)N[CH]C(F)(F)F + [H]", "bond_dissociation_enthalpy_kj_per_mol": 398.6}
{"bond": "C-H", "radicals_formed": "[CH2]SC(CCO)C(=O)NCC(F)(F)F + [H]", "bond_dissociation_enthalpy_kj_per_mol": 399.4}
{"bond": "C-O", "radicals_formed": "[CH2]CC(SC)C(=O)NCC(F)(F)F + [OH]", "bond_dissociation_enthalpy_kj_per_mol": 405.7}
{"bond": "C-N", "radicals_formed": "CSC(CCO)C([NH])=O + [CH2]C(F)(F)F", "bond_dissociation_enthalpy_kj_per_mol": 419.2}
{"bond": "C-H", "radicals_formed": "CSC([CH]CO)C(=O)NCC(F)(F)F + [H]", "bond_dissociation_enthalpy_kj_per_mol": 421.0}
{"bond": "C-N", "radicals_formed": "CSC([C]=O)CCO + [NH]CC(F)(F)F", "bond_dissociation_enthalpy_kj_per_mol": 425.6}
{"bond": "O-H", "radicals_formed": "CSC(CC[O])C(=O)NCC(F)(F)F + [H]", "bond_dissociation_enthalpy_kj_per_mol": 451.5}
{"bond": "N-H", "radicals_formed": "CSC(CCO)C(=O)[N]CC(F)(F)F + [H]", "bond_dissociation_enthalpy_kj_per_mol": 466.8}
{"bond": "C-F", "radicals_formed": "CSC(CCO)C(=O)NC[C](F)F + [F]", "bond_dissociation_enthalpy_kj_per_mol": 535.4}

### CSC(CNC(C)=O)C(=O)NCS

{"bond": "C-S", "radicals_formed": "[CH2]NC(=O)C(CNC(C)=O)SC + [SH]", "bond_dissociation_enthalpy_kj_per_mol": 280.9}
{"bond": "C-S", "radicals_formed": "C[S] + CC(=O)NC[CH]C(=O)NCS", "bond_dissociation_enthalpy_kj_per_mol": 286.7}
{"bond": "C-C", "radicals_formed": "CS[CH]C(=O)NCS + [CH2]NC(C)=O", "bond_dissociation_enthalpy_kj_per_mol": 304.5}
{"bond": "C-S", "radicals_formed": "[CH3] + CC(=O)NCC([S])C(=O)NCS", "bond_dissociation_enthalpy_kj_per_mol": 307.6}
{"bond": "C-C", "radicals_formed": "CS[CH]CNC(C)=O + O=[C]NCS", "bond_dissociation_enthalpy_kj_per_mol": 351.6}
{"bond": "C-H", "radicals_formed": "CS[C](CNC(C)=O)C(=O)NCS + [H]", "bond_dissociation_enthalpy_kj_per_mol": 358.2}
{"bond": "S-H", "radicals_formed": "CSC(CNC(C)=O)C(=O)NC[S] + [H]", "bond_dissociation_enthalpy_kj_per_mol": 364.6}
{"bond": "C-C", "radicals_formed": "CSC(CN[C]=O)C(=O)NCS + [CH3]", "bond_dissociation_enthalpy_kj_per_mol": 374.1}
{"bond": "C-H", "radicals_formed": "CSC(CNC(C)=O)C(=O)N[CH]S + [H]", "bond_dissociation_enthalpy_kj_per_mol": 378.4}
{"bond": "C-N", "radicals_formed": "CSC(CNC(C)=O)C([NH])=O + [CH2]S", "bond_dissociation_enthalpy_kj_per_mol": 381.7}
{"bond": "C-H", "radicals_formed": "CSC([CH]NC(C)=O)C(=O)NCS + [H]", "bond_dissociation_enthalpy_kj_per_mol": 381.9}
{"bond": "C-H", "radicals_formed": "[CH2]SC(CNC(C)=O)C(=O)NCS + [H]", "bond_dissociation_enthalpy_kj_per_mol": 390.9}
{"bond": "C-N", "radicals_formed": "CSC(C[NH])C(=O)NCS + C[C]=O", "bond_dissociation_enthalpy_kj_per_mol": 406.9}
{"bond": "C-N", "radicals_formed": "[CH2]C(SC)C(=O)NCS + CC([NH])=O", "bond_dissociation_enthalpy_kj_per_mol": 413.5}
{"bond": "C-H", "radicals_formed": "[CH2]C(=O)NCC(SC)C(=O)NCS + [H]", "bond_dissociation_enthalpy_kj_per_mol": 415.5}
{"bond": "C-N", "radicals_formed": "CSC([C]=O)CNC(C)=O + [NH]CS", "bond_dissociation_enthalpy_kj_per_mol": 415.7}
{"bond": "N-H", "radicals_formed": "CSC(CNC(C)=O)C(=O)[N]CS + [H]", "bond_dissociation_enthalpy_kj_per_mol": 453.3}
{"bond": "N-H", "radicals_formed": "CSC(C[N]C(C)=O)C(=O)NCS + [H]", "bond_dissociation_enthalpy_kj_per_mol": 456.5}